## Tautomeric equilibria (calculated, gas phase, 298.15 K, ±0.6 kcal/mol)

| tautomer A | tautomer B | ΔH (A to B) (kcal/mol) | ΔG (A to B) (kcal/mol) |
| --- | --- | --- | --- |
| C=CC(OC(=O)CS(C)(=O)=O)C(N)=O | C=CC(OC(=O)CS(C)(=O)=O)C(=N)O | 15.6 | 15.5 |
| C=CC(OC(=O)CS(C)(=O)=O)C(N)=O | C=CC(OC(O)=CS(C)(=O)=O)=C(N)O | 36.8 | 37.3 |
| C=CC(OC(=O)CS(C)(=O)=O)C(N)=O | C=CC(OC(O)=CS(C)(=O)=O)C(N)=O | 17.3 | 17.5 |
| C=CC(OC(=O)CS(C)(=O)=O)C(N)=O | C=CC(OC(O)=CS(C)(=O)=O)C(=N)O | 29.6 | 30.1 |
| C=CC(OC(=O)CS(C)=O)C1CC1 | C=CC(OC(O)=CS(C)=O)C1CC1 | 15.9 | 16.6 |
| C=CC(OC(=O)CS(C)=O)SC | C=CC(OC(O)=CS(C)=O)SC | 17.7 | 17.5 |
| C=CC(OC(=O)CS)C(N)=O | C=CC(OC(O)C=S)C(=N)O | 42.3 | 42.7 |
| C=CC(OC(=O)CS)C(N)=O | C=CC(OC(O)C=S)=C(N)O | 41.7 | 42.8 |
| C=CC(OC(=O)CS)C(N)=O | C=CC(OC(O)C=S)C(N)=O | 26.3 | 26.5 |
| C=CC(OC(=O)CS)C(N)=O | C=CC(OC(O)=CS)C(N)=O | 24.2 | 23.6 |